Conformers of O=C(Nc1cccc2ccccc12)C1CC1, calculated (gas phase, atoms numbered as in the SMILES, hydrogens last, ±0.1 kcal/mol):

conformer: shape | energy above the lowest (kcal/mol)
- 1: O1-C2-N3-C4 0°; C2-N3-C4-C5 -18°; O1-C2-C14-C15 -32° | 0.00
- 2: O1-C2-N3-C4 -178°; C2-N3-C4-C5 -113°; O1-C2-C14-C15 -27° | 1.04
- 3: O1-C2-N3-C4 168°; C2-N3-C4-C5 -48°; O1-C2-C14-C15 -43° | 1.20
- 4: O1-C2-N3-C4 -9°; C2-N3-C4-C5 -114°; O1-C2-C14-C15 34° | 1.47
- 5: O1-C2-N3-C4 0°; C2-N3-C4-C5 0°; O1-C2-C14-C15 145° | 3.10